**Vibrations (calculated, gas phase, harmonic)**

CC(=O)N[C@@H]1[C@@H]2CNCN[C@@H]2CC[C@H]1P(C)C, C12H24N3OP:

Vibrational wavenumbers, cm⁻¹: 18, 39, 51, 61, 73, 89, 136, 158, 178, 196, 216, 219, 237, 252, 256, 281, 297, 318, 351, 381, 408, 422, 435, 452, 499, 520, 551, 612, 628, 643, 667, 691, 731, 765, 791, 819, 825, 859, 867, 894, 909, 916, 932, 947, 964, 971, 1007, 1014, 1031, 1059, 1062, 1065, 1080, 1117, 1128, 1142, 1151, 1182, 1200, 1219, 1222, 1229, 1265, 1281, 1291, 1308, 1316, 1321, 1330, 1332, 1352, 1361, 1372, 1373, 1384, 1406, 1410, 1418, 1432, 1466, 1472, 1474, 1480, 1481, 1482, 1493, 1494, 1500, 1509, 1515, 1522, 1542, 1739, 2942, 2975, 2994, 3023, 3025, 3028, 3030, 3039, 3045, 3047, 3056, 3084, 3089, 3094, 3099, 3115, 3119, 3121, 3122, 3143, 3144, 3508, 3518, 3635
Zero-point energy: 9.891 eV
Entropy at 298.15 K (vibrations below 60 cm^-1 counted as 60): 577.2 J/(mol K)
Rotational constants (GHz): 0.527, 0.339, 0.240

CC(=O)N[C@@H]1[C@@H]2CO[C@@H](C#N)CC[C@H]2[C@@H]1/N=N/c1ccccc1, C17H20N4O2:

Vibrational wavenumbers, cm⁻¹: 14, 31, 38, 40, 52, 68, 77, 86, 95, 135, 141, 160, 176, 214, 227, 236, 280, 291, 310, 333, 360, 363, 415, 435, 440, 476, 488, 505, 531, 541, 579, 613, 624, 633, 658, 670, 691, 706, 746, 783, 804, 821, 859, 867, 880, 915, 929, 944, 948, 971, 985, 996, 1008, 1012, 1018, 1022, 1041, 1050, 1060, 1064, 1087, 1099, 1116, 1140, 1142, 1166, 1169, 1174, 1191, 1199, 1208, 1230, 1233, 1256, 1272, 1289, 1294, 1299, 1324, 1335, 1339, 1345, 1351, 1372, 1386, 1390, 1402, 1407, 1418, 1437, 1476, 1479, 1489, 1494, 1498, 1499, 1519, 1530, 1563, 1638, 1646, 1748, 2285, 3026, 3040, 3052, 3056, 3058, 3062, 3063, 3071, 3083, 3094, 3096, 3136, 3145, 3153, 3185, 3194, 3202, 3212, 3218, 3616
Zero-point energy: 9.618 eV
Entropy at 298.15 K (vibrations below 60 cm^-1 counted as 60): 639.8 J/(mol K)
Rotational constants (GHz): 0.386, 0.152, 0.120

CC(=O)N[C@H]1C[C@@](Br)(N(C)C)C1, C8H15BrN2O:

Vibrational wavenumbers, cm⁻¹: 13, 44, 50, 72, 109, 149, 156, 208, 226, 231, 235, 264, 318, 355, 367, 381, 412, 468, 482, 530, 578, 629, 661, 786, 836, 931, 944, 980, 1006, 1029, 1060, 1062, 1078, 1095, 1112, 1134, 1142, 1178, 1214, 1223, 1231, 1269, 1286, 1292, 1301, 1389, 1402, 1410, 1443, 1461, 1473, 1479, 1489, 1492, 1496, 1503, 1505, 1530, 1541, 1749, 3000, 3003, 3045, 3056, 3064, 3095, 3097, 3121, 3136, 3136, 3140, 3152, 3156, 3167, 3653
Zero-point energy: 6.231 eV
Entropy at 298.15 K (vibrations below 60 cm^-1 counted as 60): 503.9 J/(mol K)
Rotational constants (GHz): 1.213, 0.349, 0.309

CC(=O)N[C@H]1C[C@](Br)(N(C)C)C1, C8H15BrN2O:

Vibrational wavenumbers, cm⁻¹: 14, 49, 59, 76, 113, 145, 168, 193, 214, 217, 243, 269, 271, 357, 394, 422, 443, 473, 510, 522, 599, 644, 648, 811, 873, 891, 928, 976, 980, 1023, 1051, 1059, 1076, 1093, 1108, 1140, 1141, 1176, 1203, 1215, 1240, 1277, 1286, 1287, 1310, 1370, 1408, 1423, 1444, 1454, 1470, 1481, 1489, 1490, 1497, 1504, 1505, 1535, 1560, 1744, 3005, 3008, 3057, 3064, 3068, 3102, 3102, 3141, 3142, 3144, 3146, 3150, 3154, 3155, 3617
Zero-point energy: 6.237 eV
Entropy at 298.15 K (vibrations below 60 cm^-1 counted as 60): 502.2 J/(mol K)
Rotational constants (GHz): 1.210, 0.398, 0.336

CC(=O)N[C@@H]1C[C@H](C#CF)c2c(C(=O)O)ccnc21, C13H11FN2O3:

Vibrational wavenumbers, cm⁻¹: 30, 37, 43, 46, 64, 77, 86, 131, 150, 167, 188, 209, 233, 304, 317, 323, 358, 384, 407, 449, 459, 485, 494, 537, 557, 595, 605, 629, 637, 651, 675, 712, 760, 795, 836, 873, 876, 918, 958, 984, 991, 1015, 1022, 1061, 1065, 1096, 1153, 1171, 1184, 1208, 1231, 1255, 1258, 1265, 1287, 1293, 1306, 1344, 1363, 1385, 1391, 1406, 1446, 1480, 1494, 1501, 1512, 1540, 1620, 1642, 1745, 1808, 2404, 3008, 3045, 3058, 3074, 3140, 3155, 3156, 3188, 3223, 3610, 3772
Zero-point energy: 6.100 eV
Entropy at 298.15 K (vibrations below 60 cm^-1 counted as 60): 572.1 J/(mol K)
Rotational constants (GHz): 0.557, 0.244, 0.184

CC(=O)N[C@@H]1C[C@@](C#N)(C[C@@]23CC[C@@H]2CCN3)CN1, C14H22N4O:

Vibrational wavenumbers, cm⁻¹: 31, 32, 41, 45, 70, 79, 103, 107, 141, 168, 174, 187, 236, 249, 266, 300, 370, 393, 403, 415, 423, 428, 494, 513, 573, 583, 603, 625, 626, 668, 698, 737, 742, 780, 806, 833, 859, 872, 884, 905, 922, 940, 950, 957, 970, 978, 1008, 1018, 1022, 1024, 1026, 1053, 1062, 1076, 1088, 1092, 1104, 1146, 1157, 1170, 1174, 1186, 1221, 1229, 1231, 1245, 1253, 1265, 1267, 1278, 1287, 1313, 1320, 1330, 1334, 1345, 1355, 1377, 1384, 1393, 1410, 1445, 1449, 1470, 1481, 1482, 1488, 1490, 1495, 1496, 1530, 1536, 1544, 1735, 2272, 2977, 3005, 3026, 3057, 3058, 3058, 3066, 3076, 3078, 3087, 3097, 3110, 3110, 3113, 3129, 3133, 3135, 3142, 3151, 3503, 3551, 3628
Zero-point energy: 9.709 eV
Entropy at 298.15 K (vibrations below 60 cm^-1 counted as 60): 582.8 J/(mol K)
Rotational constants (GHz): 0.952, 0.190, 0.184